Calculated bond dissociation enthalpy by substituent (isolated molecules, 298.15 K, ±2 kJ/mol)

substituent	molecule	product	bond dissociation enthalpy (kJ/mol)
cyclopropyl	CCc1ccc(C2CC2)[nH]1	CCc1c[c]c(C2CC2)[nH]1 + [H]	498
mercapto	CCc1ccc(S)[nH]1	CCc1c[c]c(S)[nH]1 + [H]	501
ethynyl	C#Cc1ccc(CC)[nH]1	C#Cc1[c]cc(CC)[nH]1 + [H]	502
acetoxy	CCc1ccc(OC(C)=O)[nH]1	CCc1c[c]c(OC(C)=O)[nH]1 + [H]	505
fluoro	CCc1ccc(F)[nH]1	CCc1c[c]c(F)[nH]1 + [H]	507

substituent	molecule	product	bond dissociation enthalpy (kJ/mol)
cyclopropyl	COCOc1cccc(C2CC2)c1	CO[CH]Oc1cccc(C2CC2)c1 + [H]	408
ethyl	CCc1cccc(OCOC)c1	CCc1cccc(O[CH]OC)c1 + [H]	408
ethynyl	C#Cc1cccc(OCOC)c1	C#Cc1cccc(O[CH]OC)c1 + [H]	409
carboxy	COCOc1cccc(C(=O)O)c1	CO[CH]Oc1cccc(C(=O)O)c1 + [H]	409
fluoro	COCOc1cccc(F)c1	CO[CH]Oc1cccc(F)c1 + [H]	409

substituent	molecule	product	bond dissociation enthalpy (kJ/mol)
hydroxy	O=C(CO)CC(O)S	O=C(CO)C[CH]S + [OH]	378
4-pyridyl	O=C(Cc1ccncc1)CC(O)S	O=C(C[CH]S)Cc1ccncc1 + [OH]	380
methoxymethyl	COCCC(=O)CC(O)S	COCCC(=O)C[CH]S + [OH]	384
methoxy	COCC(=O)CC(O)S	COCC(=O)C[CH]S + [OH]	385
H	CC(=O)CC(O)S	CC(=O)C[CH]S + [OH]	386